## Tautomers, calculated (isolated molecules, 298.15 K, ±1.9 kJ/mol)

| tautomer A | tautomer B | ΔH (A to B) (kJ/mol) | ΔG (A to B) (kJ/mol) |
| --- | --- | --- | --- |
| C=C(O)ON=C(O)NCN | CC(=O)ONC(=O)NCN | -137 | -141 |
| C=C(O)ONC(O)=NCN | CC(=O)ONC(=O)NCN | -155 | -165 |
| CC(=O)ON=C(O)NCN | CC(=O)ONC(=O)NCN | -41 | -44 |
| CC(=O)ONC(O)=NCN | CC(=O)ONC(=O)NCN | -60 | -65 |
| CC(C)(C)NC(O)=NCO | CC(C)(C)NC(=O)NCO | -68 | -68 |
| CC(C)(C)N=C(O)NCO | CC(C)(C)NC(=O)NCO | -78 | -81 |